## Conformers (calculated, gas phase, atoms numbered as in the SMILES, hydrogens last, machine-learned potential, ±0.4 kJ/mol)

### C[C@H](CCCO)c1cccc(O)c1

| conformer | shape | energy above the lowest (kJ/mol) |
| --- | --- | --- |
| 1 | C1-C2-C3-C4 -180°; C2-C3-C4-C5 -57°; C3-C4-C5-O6 -55°; C4-C5-O6-H24 -177°; C1-C2-C7-C8 -111° | 0.0 |
| 2 | C1-C2-C3-C4 179°; C2-C3-C4-C5 -178°; C3-C4-C5-O6 -62°; C4-C5-O6-H24 180°; C1-C2-C7-C8 -109° | 0.0 |
| 3 | C1-C2-C3-C4 177°; C2-C3-C4-C5 179°; C3-C4-C5-O6 -61°; C4-C5-O6-H24 -62°; C1-C2-C7-C8 -115° | 0.0 |
| 4 | C1-C2-C3-C4 -179°; C2-C3-C4-C5 -64°; C3-C4-C5-O6 71°; C4-C5-O6-H24 48°; C1-C2-C7-C8 70° | 0.4 |
| 5 | C1-C2-C3-C4 -178°; C2-C3-C4-C5 -66°; C3-C4-C5-O6 69°; C4-C5-O6-H24 48°; C1-C2-C7-C8 -110° | 0.6 |

### COC(=O)[C@H]1CCC[C@H]([N+](=O)[O-])[C@]1(Cl)OCCOC(F)(F)F

| conformer | shape | energy above the lowest (kJ/mol) |
| --- | --- | --- |
| 1 | C1-O2-C3-O4 -4°; O2-C3-C5-C6 144°; C8-C9-N10-O11 -55°; C9-C13-O15-C16 61°; C13-O15-C16-C17 170°; C3 on C5 equatorial; N10 on C9 axial; Cl14 on C13 axial; O15 on C13 equatorial | 0.0 |
| 2 | C1-O2-C3-O4 -1°; O2-C3-C5-C6 108°; C8-C9-N10-O11 -38°; C9-C13-O15-C16 169°; C13-O15-C16-C17 153°; C3 on C5 axial; N10 on C9 equatorial; Cl14 on C13 equatorial; O15 on C13 axial | 2.6 |
| 3 | C1-O2-C3-O4 -2°; O2-C3-C5-C6 138°; C8-C9-N10-O11 -61°; C9-C13-O15-C16 58°; C13-O15-C16-C17 -179°; C3 on C5 equatorial; N10 on C9 axial; Cl14 on C13 axial; O15 on C13 equatorial | 4.5 |
| 4 | C1-O2-C3-O4 0°; O2-C3-C5-C6 70°; C8-C9-N10-O11 -60°; C9-C13-O15-C16 61°; C13-O15-C16-C17 177°; C3 on C5 equatorial; N10 on C9 axial; Cl14 on C13 axial; O15 on C13 equatorial | 6.6 |
| 5 | C1-O2-C3-O4 1°; O2-C3-C5-C6 75°; C8-C9-N10-O11 -48°; C9-C13-O15-C16 67°; C13-O15-C16-C17 -165°; C3 on C5 equatorial; N10 on C9 axial; Cl14 on C13 axial; O15 on C13 equatorial | 7.7 |

### COC(=O)[C@H]1CCC[C@H]([N+](=O)[O-])[C@@]1(Cl)OCCOC(F)(F)F

| conformer | shape | energy above the lowest (kJ/mol) |
| --- | --- | --- |
| 1 | C1-O2-C3-O4 -1°; O2-C3-C5-C6 130°; C8-C9-N10-O11 -40°; C9-C13-O15-C16 -173°; C13-O15-C16-C17 -165°; C3 on C5 axial; N10 on C9 equatorial; Cl14 on C13 axial; O15 on C13 equatorial | 0.0 |
| 2 | C1-O2-C3-O4 0°; O2-C3-C5-C6 117°; C8-C9-N10-O11 -38°; C9-C13-O15-C16 -180°; C13-O15-C16-C17 154°; C3 on C5 axial; N10 on C9 equatorial; Cl14 on C13 axial; O15 on C13 equatorial | 1.9 |
| 3 | C1-O2-C3-O4 -3°; O2-C3-C5-C6 139°; C8-C9-N10-O11 -65°; C9-C13-O15-C16 -177°; C13-O15-C16-C17 167°; C3 on C5 equatorial; N10 on C9 axial; Cl14 on C13 equatorial; O15 on C13 axial | 3.6 |
| 4 | C1-O2-C3-O4 2°; O2-C3-C5-C6 -55°; C8-C9-N10-O11 -41°; C9-C13-O15-C16 -179°; C13-O15-C16-C17 160°; C3 on C5 axial; N10 on C9 equatorial; Cl14 on C13 axial; O15 on C13 equatorial | 5.2 |
| 5 | C1-O2-C3-O4 0°; O2-C3-C5-C6 116°; C8-C9-N10-O11 -41°; C9-C13-O15-C16 -180°; C13-O15-C16-C17 169°; C3 on C5 axial; N10 on C9 equatorial; Cl14 on C13 axial; O15 on C13 equatorial | 5.3 |

### COC(=O)[C@H]1CCC[C@@H]([N+](=O)[O-])[C@]1(Cl)OCCOC(F)(F)F

| conformer | shape | energy above the lowest (kJ/mol) |
| --- | --- | --- |
| 1 | C1-O2-C3-O4 -2°; O2-C3-C5-C6 128°; C8-C9-N10-O11 39°; C9-C13-O15-C16 81°; C13-O15-C16-C17 114°; C3 on C5 equatorial; N10 on C9 equatorial; Cl14 on C13 axial; O15 on C13 equatorial | 0.0 |
| 2 | C1-O2-C3-O4 -5°; O2-C3-C5-C6 137°; C8-C9-N10-O11 -140°; C9-C13-O15-C16 89°; C13-O15-C16-C17 178°; C3 on C5 equatorial; N10 on C9 equatorial; Cl14 on C13 axial; O15 on C13 equatorial | 1.1 |
| 3 | C1-O2-C3-O4 1°; O2-C3-C5-C6 -40°; C8-C9-N10-O11 -137°; C9-C13-O15-C16 160°; C13-O15-C16-C17 144°; C3 on C5 equatorial; N10 on C9 equatorial; Cl14 on C13 axial; O15 on C13 equatorial | 6.9 |
| 4 | C1-O2-C3-O4 2°; O2-C3-C5-C6 -43°; C8-C9-N10-O11 41°; C9-C13-O15-C16 168°; C13-O15-C16-C17 -122°; C3 on C5 equatorial; N10 on C9 equatorial; Cl14 on C13 axial; O15 on C13 equatorial | 7.9 |
| 5 | C1-O2-C3-O4 1°; O2-C3-C5-C6 64°; C8-C9-N10-O11 37°; C9-C13-O15-C16 97°; C13-O15-C16-C17 180°; C3 on C5 equatorial; N10 on C9 equatorial; Cl14 on C13 axial; O15 on C13 equatorial | 8.1 |

### O=CN1CC[C@H](Cc2ccccc2)C1

| conformer | shape | energy above the lowest (kJ/mol) |
| --- | --- | --- |
| 1 | O1-C2-N3-C4 -8°; C5-C6-C7-C8 -176°; C6-C7-C8-C9 -73° | 0.0 |
| 2 | O1-C2-N3-C4 3°; C5-C6-C7-C8 -179°; C6-C7-C8-C9 -77° | 0.8 |
| 3 | O1-C2-N3-C4 178°; C5-C6-C7-C8 64°; C6-C7-C8-C9 -100° | 1.3 |
| 4 | O1-C2-N3-C4 -7°; C5-C6-C7-C8 62°; C6-C7-C8-C9 -104° | 1.8 |
| 5 | O1-C2-N3-C4 176°; C5-C6-C7-C8 -56°; C6-C7-C8-C9 -91° | 4.5 |

### C=C(C)COC(=O)CCOC

| conformer | shape | energy above the lowest (kJ/mol) |
| --- | --- | --- |
| 1 | C1-C2-C4-O5 -123°; C2-C4-O5-C6 -177°; C4-O5-C6-O7 0°; O5-C6-C8-C9 -146°; C6-C8-C9-O10 69° | 0.0 |
| 2 | C1-C2-C4-O5 123°; C2-C4-O5-C6 169°; C4-O5-C6-O7 1°; O5-C6-C8-C9 136°; C6-C8-C9-O10 -67° | 0.1 |
| 3 | C1-C2-C4-O5 123°; C2-C4-O5-C6 178°; C4-O5-C6-O7 -1°; O5-C6-C8-C9 -179°; C6-C8-C9-O10 179° | 1.3 |
| 4 | C1-C2-C4-O5 -124°; C2-C4-O5-C6 -169°; C4-O5-C6-O7 -3°; O5-C6-C8-C9 -45°; C6-C8-C9-O10 -59° | 1.4 |
| 5 | C1-C2-C4-O5 -1°; C2-C4-O5-C6 176°; C4-O5-C6-O7 -1°; O5-C6-C8-C9 179°; C6-C8-C9-O10 180° | 2.2 |